Computed conformers (isolated molecules, atoms numbered as in the SMILES, hydrogens last, from a machine-learned potential, ±0.004 eV):

C#CCC(=O)CCF

| conformer | shape | relative energy (eV) |
| --- | --- | --- |
| 1 | C2-C3-C4-O5 137°; C3-C4-C6-C7 -153°; C4-C6-C7-F8 71° | 0.000 |
| 2 | C2-C3-C4-O5 147°; C3-C4-C6-C7 -172°; C4-C6-C7-F8 -180° | 0.002 |
| 3 | C2-C3-C4-O5 131°; C3-C4-C6-C7 -43°; C4-C6-C7-F8 -55° | 0.009 |
| 4 | C2-C3-C4-O5 0°; C3-C4-C6-C7 180°; C4-C6-C7-F8 -180° | 0.053 |
| 5 | C2-C3-C4-O5 -10°; C3-C4-C6-C7 37°; C4-C6-C7-F8 57° | 0.104 |

C#CCC(=O)CSC

| conformer | shape | relative energy (eV) |
| --- | --- | --- |
| 1 | C2-C3-C4-O5 122°; C3-C4-C6-S7 -81°; C4-C6-S7-C8 -69° | 0.000 |
| 2 | C2-C3-C4-O5 8°; C3-C4-C6-S7 82°; C4-C6-S7-C8 67° | 0.047 |
| 3 | C2-C3-C4-O5 -128°; C3-C4-C6-S7 67°; C4-C6-S7-C8 -97° | 0.079 |